Distorted molecules: calculated positions (Å) and forces (meV/Å, ±9); atoms in the order of the SMILES, hydrogens last

Clc1ccc(-c2ccc(Br)[nH]2)cc1

Energy above the relaxed shape: 364 meV

20
positions, forces
Cl 0.375 -4.766 -1.024 187 -1350 -269
C 0.300 -3.124 -0.697 -1204 1997 -969
C -0.124 -2.226 -1.728 495 -60 1040
C -0.232 -0.867 -1.450 593 -1250 2261
C 0.033 -0.373 -0.138 224 -1014 -1071
C -0.066 1.045 0.100 -280 1719 1304
C 0.026 2.186 -0.714 292 -2680 -426
C -0.146 3.309 0.051 -204 1755 1380
C -0.337 2.902 1.364 -206 392 -103
Br -0.693 3.908 2.922 139 -344 -535
N -0.300 1.551 1.397 237 -1196 -747
C 0.430 -1.306 0.838 -162 1889 867
C 0.501 -2.651 0.587 227 402 -1410
H -0.372 -2.578 -2.715 87 -252 -60
H -0.557 -0.192 -2.167 -542 1019 -1343
H 0.291 2.102 -1.746 -53 288 -361
H -0.123 4.340 -0.266 20 -130 2
H -0.472 0.951 2.193 -3 403 -102
H 0.712 -0.923 1.842 -246 -428 -754
H 0.851 -3.296 1.318 398 -1161 1295

O=C(CCc1ccccc1)/N=C\Br

Energy above the relaxed shape: 4460 meV

23
positions, forces
O 1.160 -0.342 2.526 3480 -4041 1369
C 0.417 0.479 2.241 -4820 1651 1075
C 0.617 1.501 1.273 -2182 4024 -1928
C 1.490 1.021 -0.007 896 3955 2797
C 0.820 0.072 -0.866 -1773 1087 185
C 0.960 -1.258 -0.776 4091 -881 3224
C 0.271 -2.143 -1.569 5999 -4740 5914
C -0.632 -1.698 -2.296 -3375 6944 -4000
C -0.810 -0.299 -2.577 -1622 686 1574
C -0.213 0.570 -1.673 891 1096 -2829
N -0.884 0.591 3.023 15278 5496 3476
C -1.873 0.217 2.669 -14049 -3270 1860
Br -2.272 -0.683 1.218 -1150 -2090 -3688
H 0.976 2.432 1.937 -103 -1818 -1823
H -0.480 1.886 0.961 2429 -833 291
H 2.403 0.724 0.535 -62 -363 -984
H 1.685 2.018 -0.549 -26 -1603 613
H 1.773 -1.544 0.039 -1768 -53 -1977
H 0.528 -3.230 -1.405 -700 1239 -480
H -1.156 -2.265 -2.855 -3608 -4166 -3746
H -1.610 0.151 -3.251 1230 -1199 703
H -0.240 1.664 -1.922 -278 -980 730
H -2.752 0.279 3.507 1224 -140 -2357

C=C[C@H](N/C=C\c1ccc(Cl)cc1)C(F)(F)F

Energy above the relaxed shape: 502 meV

28
positions, forces
C 0.773 -2.507 -0.786 1076 -1848 226
C 1.317 -2.713 0.431 480 -681 -1290
C 1.141 -1.747 1.556 -1134 -1175 1577
N 0.390 -0.555 1.268 -166 -330 733
C -1.003 -0.604 1.304 842 -1753 1170
C -1.841 0.125 0.594 -453 881 -662
C -1.482 1.148 -0.373 1428 1328 -1190
C -0.320 1.987 -0.269 -1220 -560 183
C 0.005 2.953 -1.215 -2479 -1967 -387
C -0.835 3.066 -2.330 1189 1348 -205
Cl -0.420 4.251 -3.568 -139 -340 399
C -1.974 2.325 -2.480 -499 -275 -1194
C -2.233 1.358 -1.535 -2380 -1557 537
C 2.464 -1.393 2.185 1696 702 -987
F 3.181 -0.601 1.356 -151 -46 -458
F 3.262 -2.447 2.427 -636 -229 26
F 2.371 -0.707 3.289 -619 195 1184
H 0.942 -3.245 -1.615 -250 946 991
H 0.150 -1.671 -0.956 -537 686 -351
H 1.975 -3.599 0.610 -721 893 -98
H 0.606 -2.285 2.394 356 458 -728
H 0.758 -0.071 0.488 342 602 -768
H -1.403 -1.383 1.986 332 650 -468
H -2.882 -0.067 0.709 -559 -134 120
H 0.232 1.918 0.642 527 101 362
H 0.819 3.557 -1.077 1861 1419 140
H -2.608 2.443 -3.389 592 -99 989
H -3.167 0.728 -1.671 1220 785 148

C[C@H]1C(=O)OC[C@H]1CC(=O)O

Energy above the relaxed shape: 1269 meV

21
positions, forces
C -1.796 -0.503 0.415 -454 873 -2669
C -0.500 -1.107 -0.004 291 -2484 1650
C -0.365 -1.492 -1.428 -1473 -447 -3587
O -1.226 -1.775 -2.268 1824 609 2320
O 0.956 -1.435 -1.817 -800 -593 -493
C 1.769 -1.130 -0.719 -992 2838 694
C 0.780 -0.317 0.232 2324 -5606 2508
C 0.690 1.034 -0.082 -1202 4024 -2449
C 0.054 1.857 0.933 -2521 2049 5332
O -0.080 1.625 2.169 884 -85 -3737
O -0.451 3.048 0.480 -259 525 1335
H -2.632 -1.062 0.023 -178 -710 348
H -1.918 0.402 -0.199 6 374 740
H -1.842 -0.333 1.450 -176 331 1146
H -0.467 -2.132 0.549 480 1492 -754
H 2.631 -0.531 -1.030 -305 -28 -170
H 2.128 -1.981 -0.238 415 -1638 760
H 1.160 -0.464 1.312 -700 379 -1544
H 0.205 1.294 -1.058 118 -521 658
H 1.623 1.509 -0.200 1614 402 -108
H -0.817 3.577 1.292 1106 -1782 -1979